Computed positions (Å) and forces (eV/Å, ±0.009), one bond to hydrogen stretched or pressed. Atoms in the order of the SMILES, hydrogens last

| molecule | bond | relaxed length (Å) | length (Å) | force on H, away from its neighbour (eV/Å) | energy above the relaxed shape (eV) |
| --- | --- | --- | --- | --- | --- |
| C#Cc1ccc(CF)cc1 | C7–H15 | 1.091 | 0.960 | 6.323 | 0.362 |

# C#Cc1ccc(CF)cc1

17
positions, forces
C 1.585 -0.403 -3.750 0.007 0.005 0.000
C 1.117 -0.280 -2.644 0.001 -0.008 -0.008
C 0.560 -0.140 -1.334 0.000 -0.008 -0.020
C -0.804 -0.366 -1.117 0.000 0.016 0.029
C -1.338 -0.232 0.154 0.034 0.019 0.025
C -0.527 0.130 1.230 0.073 -0.085 -0.081
C -1.143 0.266 2.591 4.168 -4.350 -0.017
F -0.199 0.622 3.536 0.117 0.008 0.089
C 0.828 0.356 1.018 -0.013 -0.007 -0.020
C 1.369 0.222 -0.255 0.002 0.016 0.030
H 2.001 -0.509 -4.721 -0.007 0.001 0.005
H -1.433 -0.646 -1.949 -0.007 -0.007 -0.015
H -2.393 -0.413 0.311 -0.008 -0.006 -0.006
H -1.590 -0.676 2.910 0.080 -0.089 -0.013
H -1.822 0.945 2.591 -4.440 4.502 0.003
H 1.458 0.636 1.849 0.002 -0.002 0.001
H 2.422 0.398 -0.420 -0.008 -0.005 -0.003